Computed isomers (isolated molecules, 298.15 K)

C10H5NO2 (±2 kJ/mol):

isomer: enthalpy above the lowest of these (kJ/mol)
N#Cc1cc(=O)c2ccccc2o1: 0.0
C#Cc1ccc(C(=O)O)c(C#N)c1: 68.0
N#Cc1cc2ccc(C=O)cc2o1: 12.7
N#Cc1ccc2cc(C=O)oc2c1: 4.6

C5H9ClO4 (±0.8 kJ/mol):

CC(=O)O[C@H](O)[C@@H](O)CCl: 0.2
CC(=O)O[C@H](O)[C@H](O)CCl: 0.0